Calculated conformers (isolated molecules, atoms numbered as in the SMILES, hydrogens last, ±0.4 kJ/mol)

NC[C@@]1(Cl)C[C@@H](NO)[C@H](B(O)O)CN1:

conformer	shape	relative energy (kJ/mol)
1	H15-N1-C2-C3 70°; N1-C2-C3-Cl4 -61°; C5-C6-N7-O8 -57°; C6-N7-O8-H23 -122°; C6-C9-B10-O11 -151°; C2 on C3 equatorial; Cl4 on C3 axial; N7 on C6 equatorial; B10 on C9 equatorial	0.00
2	H15-N1-C2-C3 176°; N1-C2-C3-Cl4 -176°; C5-C6-N7-O8 -57°; C6-N7-O8-H23 -121°; C6-C9-B10-O11 -152°; C2 on C3 equatorial; Cl4 on C3 axial; N7 on C6 equatorial; B10 on C9 equatorial	0.54
3	H15-N1-C2-C3 -64°; N1-C2-C3-Cl4 -58°; C5-C6-N7-O8 174°; C6-N7-O8-H23 119°; C6-C9-B10-O11 130°; C2 on C3 equatorial; Cl4 on C3 axial; N7 on C6 equatorial; B10 on C9 equatorial	18.31
4	H15-N1-C2-C3 69°; N1-C2-C3-Cl4 65°; C5-C6-N7-O8 -72°; C6-N7-O8-H23 127°; C6-C9-B10-O11 -36°; C2 on C3 equatorial; Cl4 on C3 axial; N7 on C6 equatorial; B10 on C9 equatorial	28.91
5	H15-N1-C2-C3 176°; N1-C2-C3-Cl4 -175°; C5-C6-N7-O8 56°; C6-N7-O8-H23 132°; C6-C9-B10-O11 116°; C2 on C3 equatorial; Cl4 on C3 axial; N7 on C6 equatorial; B10 on C9 equatorial	31.93

NC[C@@]1(Cl)C[C@H](NO)[C@@H](B(O)O)CN1:

conformer	shape	relative energy (kJ/mol)
1	H15-N1-C2-C3 -54°; N1-C2-C3-Cl4 63°; C5-C6-N7-O8 59°; C6-N7-O8-H23 -115°; C6-C9-B10-O11 95°; C2 on C3 equatorial; Cl4 on C3 axial; N7 on C6 axial; B10 on C9 axial; hydrogen bond O11-H···N14 1.98 Å	0.00
2	H15-N1-C2-C3 162°; N1-C2-C3-Cl4 -178°; C5-C6-N7-O8 59°; C6-N7-O8-H23 -114°; C6-C9-B10-O11 94°; C2 on C3 equatorial; Cl4 on C3 axial; N7 on C6 axial; B10 on C9 axial; hydrogen bond O11-H···N14 2.01 Å	16.44
3	H15-N1-C2-C3 -56°; N1-C2-C3-Cl4 67°; C5-C6-N7-O8 75°; C6-N7-O8-H23 -128°; C6-C9-B10-O11 -106°; hydrogen bond O12-H···N14 2.17 Å	33.39
4	H15-N1-C2-C3 -172°; N1-C2-C3-Cl4 -63°; C5-C6-N7-O8 57°; C6-N7-O8-H23 122°; C6-C9-B10-O11 -115°	34.01
5	H15-N1-C2-C3 68°; N1-C2-C3-Cl4 -175°; C5-C6-N7-O8 -52°; C6-N7-O8-H23 -130°; C6-C9-B10-O11 87°; hydrogen bond O11-H···N14 2.09 Å	38.38

NC[C@@]1(Cl)CC[C@@H]1S(N)(=O)=O:

conformer	shape	relative energy (kJ/mol)
1	H12-N1-C2-C3 175°; N1-C2-C3-Cl4 67°; C6-C7-S8-N9 -171°; C7-S8-N9-H21 -131°	0.00
2	H12-N1-C2-C3 -60°; N1-C2-C3-Cl4 -60°; C6-C7-S8-N9 -171°; C7-S8-N9-H21 -134°	1.41
3	H12-N1-C2-C3 50°; N1-C2-C3-Cl4 59°; C6-C7-S8-N9 -48°; C7-S8-N9-H21 -60°; hydrogen bond N1-H···O11 2.30 Å	2.26
4	H12-N1-C2-C3 177°; N1-C2-C3-Cl4 69°; C6-C7-S8-N9 -54°; C7-S8-N9-H21 -99°	3.10
5	H12-N1-C2-C3 60°; N1-C2-C3-Cl4 -60°; C6-C7-S8-N9 -54°; C7-S8-N9-H21 135°	4.41